Geometry (calculated, isolated molecules, Å, at the energy minimum):

36
C15H20S
H -2.7783 1.5003 -0.2710
S -0.9343 0.9910 1.0374
H -2.5917 -0.2450 -0.2083
C 1.3811 -0.0973 -0.0432
C -0.2055 1.9057 -3.4407
H 3.2986 0.7685 0.5644
C 2.2370 0.9436 0.7326
H -0.5608 -0.0433 3.6656
H 1.0581 0.2727 -1.0120
H 1.7144 -1.3053 2.1085
H -1.9626 -1.5520 2.5912
C -0.0958 0.7330 -4.1857
H -0.5664 -1.3588 -4.2696
H 0.2284 -2.5355 0.7440
C -0.9224 -1.8533 2.4806
H 0.2159 2.8268 -3.8178
C -1.2957 -0.4526 -2.4657
H -0.9129 2.7982 -1.6213
H 2.7446 0.7300 2.8782
C -2.0539 0.6899 -0.3599
H 0.4123 0.7415 -5.1394
C -1.3976 0.7113 -1.7092
H 0.4629 -1.3951 4.1425
H -1.3246 -1.8438 0.3071
C 1.8659 0.8022 2.2399
C -0.6451 -0.4452 -3.6971
C 0.2488 -0.4146 0.9300
H -1.7181 -1.3741 -2.0855
C 0.0030 -0.8964 3.2910
H 1.2824 1.6605 2.5752
C -0.8500 1.8931 -2.2118
C 1.0239 -0.4631 2.2512
H 2.0156 1.9497 0.3816
H -0.8452 -2.8814 2.8312
C -0.4859 -1.7465 0.9933
H 1.9541 -1.0145 -0.2072

Structure: c1ccc(CS[C@@]23CCC[C@H]2CCC3)cc1

36
C15H20S
C -0.8128 2.6156 1.5821
C -0.0453 3.9201 -0.7466
H -0.7772 -1.7334 -2.3004
H 1.7140 2.6910 -0.6641
H 0.5675 -4.4304 0.3179
H -0.5838 -2.6605 1.3953
C 1.2884 1.2239 1.5731
H 0.4106 -3.6692 -1.2621
C 0.2896 -1.0542 0.1619
H 1.5035 -1.3321 -1.5966
H -2.3190 -0.9381 -2.0012
C -0.3935 -2.4585 0.3399
H 1.6080 1.5186 2.5741
H -0.1427 0.4714 -1.3570
H 2.4109 -0.6316 -0.2604
H -2.5114 -2.0300 0.1903
C 0.7755 2.9446 -0.1866
C -1.7017 -2.3767 -0.4544
H -1.9922 -3.3436 -0.8658
H -1.1184 2.0918 2.4784
S 0.5144 -0.3927 1.8411
C 1.9718 -2.7821 -0.0786
H -1.3751 0.3099 -0.1112
H 0.2579 4.4227 -1.6545
H -2.5699 3.8380 1.5068
C -1.4195 -1.3187 -1.5194
H 2.1898 1.1030 0.9726
H 2.7534 -3.2431 -0.6811
C 1.6396 -1.3590 -0.5109
C -1.6325 3.5896 1.0289
C 0.3992 2.2802 0.9773
C 0.6198 -3.4768 -0.2058
H 2.2983 -2.7820 0.9628
H -1.8947 4.9961 -0.5754
C -1.2526 4.2430 -0.1411
C -0.6700 -0.2467 -0.7294

Structure: c1ccc(CS[C@@]23CCC[C@@H]2CCC3)cc1

45
C18H26S
H -1.5872 2.9576 0.2237
H 3.1230 -0.2057 2.8648
C -0.9621 2.2210 -0.2845
C -1.7216 1.5908 -1.4199
H 2.0402 2.4744 0.4941
C -0.6849 -2.8344 1.2755
C -3.5782 0.2715 -2.2316
H -0.3045 -0.6850 -1.4419
H -3.2328 0.7367 -0.1641
C 2.5402 0.3259 2.1088
H -1.4179 -1.2564 2.4990
H -0.7421 -2.5826 3.4124
H 0.8850 -1.8176 -0.8390
C 3.4574 0.9725 1.0848
H 0.2485 -3.3826 1.1108
H 4.1319 1.6738 1.5784
C -1.0490 -2.0207 0.0398
S -0.4932 1.1085 1.0676
H -3.6523 -0.0562 -4.3549
H 4.0805 0.2112 0.6050
H -4.4758 -0.2971 -2.0317
H -1.4606 -3.5866 1.4322
C 2.6193 1.6733 0.0274
C 0.0655 -1.1579 -0.5290
C -0.5889 -1.9664 2.5240
C 0.7247 -1.2070 2.7229
C -2.8857 0.8589 -1.1818
H 2.0753 -1.4893 1.0710
H 1.1216 1.1069 -1.4380
H -1.3648 -2.6947 -0.7602
C 0.7207 -0.0595 0.3314
C -1.9673 1.1464 -3.7873
H 3.2529 2.1288 -0.7357
C 1.6912 0.6621 -0.6210
H -0.0846 2.7482 -0.6575
H -1.6046 1.2628 -4.7990
H 1.4253 -1.8551 3.2563
H -1.9130 -1.3950 0.2756
H 0.5256 -0.3728 3.4008
H 2.3069 -0.1192 -1.0808
C -3.1172 0.4080 -3.5389
C -1.2767 1.7359 -2.7315
H 1.9915 1.1140 2.6317
H -0.3800 2.3099 -2.9297
C 1.5176 -0.6574 1.5200

Structure: c1ccc(CS[C@]23CCCCC[C@@H]2CCCC3)cc1

30
C13H16S
C 2.6747 1.4533 -1.6647
C -0.3884 -1.9867 0.1633
H -2.5324 -0.4827 -0.5171
H 2.9609 0.8003 0.4026
H -4.0844 0.7258 0.9775
C -2.0360 -0.6381 3.3049
C -2.3937 -0.5273 0.5559
H 1.3541 1.6138 -3.4896
C -3.0926 0.0990 2.7743
H 2.7427 -0.7462 -2.0435
H -0.2388 -3.0174 0.4855
H -0.3825 1.4112 -1.7341
H 1.9843 2.2478 0.1966
C 1.5487 1.0580 -2.5841
H 0.1904 0.7898 0.4274
C 0.3724 0.6213 -1.7388
C 0.9140 0.4369 -0.3058
C -1.1633 -1.3130 2.4625
C 2.2121 1.2720 -0.2356
H -3.7705 0.6256 3.4308
C -3.2690 0.1543 1.3981
S 1.2835 -1.2814 0.1511
H -0.3325 -1.8717 2.8738
C -1.3374 -1.2693 1.0782
H 3.4661 0.2842 -3.3642
H 3.3057 2.2985 -1.8966
H -0.7843 -2.0112 -0.8514
H -0.1066 -0.2844 -2.1137
C 2.7969 0.2222 -2.5191
H -1.8941 -0.6847 4.3756

Structure: c1ccc(CS[C@H]2C[C@H]3C[C@H]3C2)cc1

27
C11H13NOS
S 0.0817 -1.2140 2.0172
H 2.6884 -2.0493 1.2631
C -2.4815 0.1859 -1.4943
H -2.0840 -0.4903 2.5516
H 3.5156 -0.5428 1.7235
C -1.2458 0.0189 2.0766
C -1.6236 0.5299 0.7162
C 1.3571 -0.0127 -0.3156
H 3.6628 -0.1311 -0.7926
H -2.4036 1.9600 -2.7254
H 1.0770 0.9742 -0.6674
H -1.4183 3.3352 -0.9105
C 0.9605 -1.2116 -1.1779
C 2.7788 -0.6242 -0.3961
H -0.9441 0.8588 2.6985
H -2.9167 -0.4482 -2.2538
C -2.1911 -0.3177 -0.2383
H 1.4559 0.7045 1.7421
H 0.6053 -0.9510 -2.1748
H 0.2827 -1.9265 -0.7108
C -1.6458 2.2899 -0.7460
C -2.1992 1.5225 -1.7594
H -2.3789 -1.3535 0.0088
O 2.3247 -1.7035 -1.2273
C 2.7320 -0.9731 1.1041
N -1.3553 1.8149 0.4715
C 1.3652 -0.2453 1.2168

Structure: c1ccc(CS[C@H]2C[C@H]3OC[C@H]32)nc1

27
C11H13NOS
H 1.5279 -3.1944 0.9410
H 0.9345 -1.8610 2.9915
H -0.1794 -1.2432 -0.1876
H -0.4005 2.4576 1.4889
C 1.6815 -2.1178 0.9536
C -1.3061 1.3596 -0.0888
C -2.4542 0.7268 -0.5690
C -1.1545 1.6830 1.3668
O 2.8209 -1.7173 0.1629
H 0.5057 1.5990 -2.7763
H -1.4571 0.4668 -3.7873
H -3.4040 -0.0929 -2.3105
H 1.8922 -1.2352 -1.6591
C -1.4483 0.7050 -2.7341
C -2.5270 0.3966 -1.9114
C 1.5886 -1.3573 2.2781
H -2.0955 2.0252 1.7958
H 2.5357 -1.1149 2.7534
C -0.3517 1.3384 -2.1686
S -0.6864 0.2301 2.3487
C 2.0035 -0.8367 -0.6489
N -0.2687 1.6652 -0.8738
H 1.4511 0.7060 1.4180
C 0.8593 -0.2003 1.5444
H 2.3992 0.1787 -0.6884
C 0.7952 -1.0589 0.2510
H -3.2620 0.4920 0.1098

Structure: c1ccc(CS[C@H]2C[C@@H]3OC[C@@H]32)nc1